# Bond strengths (computed, isolated molecules, 298.15 K, some bonds left out, machine-learned potential, ±2 kJ/mol)

## C=CCC(C)S(C)(=O)=O

bond	radicals formed	bond dissociation enthalpy (kJ/mol)
C-C	[CH]=C + [CH2]C(C)S(C)(=O)=O	416.8
C-C	[CH2]C=C + C[CH]S(C)(=O)=O	314.9
C-C	C=CC[CH]S(C)(=O)=O + [CH3]	378.4
C-S	C=CC[CH]C + C[S](=O)=O	300.2
C-S	C=CCC(C)[S](=O)=O + [CH3]	295.1
C-H	[CH]=CCC(C)S(C)(=O)=O + [H]	466.4
C-H	C=[C]CC(C)S(C)(=O)=O + [H]	452.5
C-H	C=C[CH]C(C)S(C)(=O)=O + [H]	353.2
C-H	C=CC[C](C)S(C)(=O)=O + [H]	405.6
C-H	[CH2]C(CC=C)S(C)(=O)=O + [H]	423.9
C-H	[CH2]S(=O)(=O)C(C)CC=C + [H]	436.5

## COOC(=O)Cc1ccc(C#N)cc1

bond	radicals formed	bond dissociation enthalpy (kJ/mol)
C-O	[CH3] + N#Cc1ccc(CC(=O)O[O])cc1	315.9
O-O	C[O] + N#Cc1ccc(CC([O])=O)cc1	155.9
C-O	CO[O] + N#Cc1ccc(C[C]=O)cc1	325.5
C-C	[CH2]C(=O)OOC + N#Cc1cc[c]cc1	414.7
C-C	COOC(=O)Cc1cc[c]cc1 + [C]#N	559.1
C-H	COOC(=O)[CH]c1ccc(C#N)cc1 + [H]	354.9
C-H	COOC(=O)Cc1[c]cc(C#N)cc1 + [H]	475.5
C-H	COOC(=O)Cc1c[c]c(C#N)cc1 + [H]	479.5

## O=S(=O)(OCCO)c1ccccc1

bond	radicals formed	bond dissociation enthalpy (kJ/mol)
O-S	O=[S](=O)c1ccccc1 + [O]CCO	337.5
C-O	[O]S(=O)(=O)c1ccccc1 + [CH2]CO	377.6
C-C	[CH2]OS(=O)(=O)c1ccccc1 + [CH2]O	372.5
C-O	[CH2]COS(=O)(=O)c1ccccc1 + [OH]	402.1
C-S	O=[S](=O)OCCO + [c]1ccccc1	372.1
C-H	O=S(=O)(O[CH]CO)c1ccccc1 + [H]	418.4
C-H	O=S(=O)(OC[CH]O)c1ccccc1 + [H]	385.2
O-H	[O]CCOS(=O)(=O)c1ccccc1 + [H]	449.0
C-H	O=S(=O)(OCCO)c1[c]cccc1 + [H]	480.6
C-H	O=S(=O)(OCCO)c1c[c]ccc1 + [H]	475.0
C-H	O=S(=O)(OCCO)c1cc[c]cc1 + [H]	473.6

## CC(=O)OCC1CC1

bond	radicals formed	bond dissociation enthalpy (kJ/mol)
C-C	[CH3] + O=[C]OCC1CC1	392.8
C-O	C[C]=O + [O]CC1CC1	417.0
C-O	CC([O])=O + [CH2]C1CC1	362.1
C-C	[CH2]OC(C)=O + [CH]1CC1	413.1
C-H	[CH2]C(=O)OCC1CC1 + [H]	412.2
C-H	CC(=O)O[CH]C1CC1 + [H]	403.1
C-H	CC(=O)OC[C]1CC1 + [H]	449.0
C-H	CC(=O)OCC1[CH]C1 + [H]	456.4

## CC(C)c1c[nH]c2cc(O)ccc12

bond	radicals formed	bond dissociation enthalpy (kJ/mol)
C-C	[CH3] + C[CH]c1c[nH]c2cc(O)ccc12	320.8
C-C	C[CH]C + Oc1ccc2[c]c[nH]c2c1	450.6
C-O	CC(C)c1c[nH]c2c[c]ccc12 + [OH]	461.6
C-H	[CH2]C(C)c1c[nH]c2cc(O)ccc12 + [H]	424.0
C-H	C[C](C)c1c[nH]c2cc(O)ccc12 + [H]	361.5
N-H	CC(C)C1=C[N]c2cc(O)ccc21 + [H]	367.3
C-H	CC(C)c1c[nH]c2[c]c(O)ccc12 + [H]	478.8
O-H	CC(C)c1c[nH]c2cc([O])ccc12 + [H]	341.6
C-H	CC(C)c1c[nH]c2cc(O)[c]cc12 + [H]	474.6
C-H	CC(C)c1c[nH]c2cc(O)c[c]c12 + [H]	469.4

## O=C1CC(CO)CCN1S

bond	radicals formed	bond dissociation enthalpy (kJ/mol)
C-C	O=C1C[CH]CCN1S + [CH2]O	361.3
C-O	[CH2]C1CCN(S)C(=O)C1 + [OH]	395.9
N-S	O=C1CC(CO)CC[N]1 + [SH]	288.2
C-H	O=C1[CH]C(CO)CCN1S + [H]	392.0
C-H	O=C1C[C](CO)CCN1S + [H]	410.8
C-H	O=C1CC([CH]O)CCN1S + [H]	398.8
O-H	[O]CC1CCN(S)C(=O)C1 + [H]	440.1
C-H	O=C1CC(CO)[CH]CN1S + [H]	419.9
C-H	O=C1CC(CO)C[CH]N1S + [H]	385.8
S-H	O=C1CC(CO)CCN1[S] + [H]	317.2